**Calculated geometry and vibrations (gas phase, Å, at the energy minimum)**

FC(F)(F)OCC[C@@H](Br)C(F)(F)F, C5H5BrF6O

18
FC(F)(F)OCC[C@@H](Br)C(F)(F)F
F -1.3265 -3.0708 0.0188
C -0.6377 -2.5980 -1.0244
F -1.4045 -2.6632 -2.0960
F 0.4041 -3.4188 -1.1993
O -0.2598 -1.3244 -0.8551
C 0.5795 -1.0805 0.2879
C 0.8734 0.3994 0.2964
C -0.3821 1.2500 0.3822
Br -1.2923 0.9888 2.0730
C -0.0675 2.7238 0.2109
F 0.7995 3.1661 1.1218
F 0.4845 2.9182 -0.9953
F -1.1569 3.4824 0.2755
H 0.0549 -1.3882 1.1909
H 1.5015 -1.6499 0.1862
H 1.5276 0.6239 1.1382
H 1.3993 0.6627 -0.6224
H -1.0970 0.9784 -0.3892

Frequencies (harmonic, cm-1): 19, 25, 53, 69, 110, 150, 186, 203, 216, 307, 318, 419, 440, 446, 453, 531, 570, 605, 626, 678, 684, 710, 848, 872, 929, 976, 1079, 1104, 1129, 1153, 1198, 1203, 1227, 1271, 1276, 1303, 1310, 1331, 1363, 1422, 1445, 1478, 1529, 3063, 3074, 3117, 3133, 3140
Zero-point energy: 292 kJ/mol
Entropy at 298.15 K (vibrations below 60 cm^-1 counted as 60): 483.0 J/(mol K)
Rotational constants (GHz): 0.934, 0.296, 0.256

FC(F)(F)OCC[C@@H](S)Br, C4H6BrF3OS

16
FC(F)(F)OCC[C@@H](S)Br
F 2.9233 -0.0109 -1.8277
C 1.6149 -0.1076 -1.9722
F 1.3244 -1.3491 -2.3722
F 1.2395 0.7104 -2.9629
O 1.0383 0.2060 -0.8063
C -0.3999 0.1396 -0.7975
C -0.8394 0.5521 0.5869
C -0.2807 -0.3241 1.6953
S -0.6143 0.3090 3.3372
Br -0.9175 -2.1682 1.4727
H -0.7129 -0.8760 -1.0320
H -0.7955 0.8293 -1.5414
H -0.5074 1.5733 0.7790
H -1.9294 0.5404 0.6263
H 0.8003 -0.3991 1.6213
H -1.9436 0.3749 3.1935

Frequencies (harmonic, cm-1): 18, 29, 68, 110, 174, 209, 211, 268, 278, 352, 440, 443, 474, 542, 604, 626, 694, 765, 830, 905, 942, 981, 1074, 1105, 1123, 1194, 1197, 1256, 1270, 1279, 1313, 1328, 1395, 1441, 1469, 1526, 2698, 3054, 3073, 3105, 3133, 3136
Zero-point energy: 276 kJ/mol
Entropy at 298.15 K (vibrations below 60 cm^-1 counted as 60): 446.9 J/(mol K)
Rotational constants (GHz): 1.334, 0.371, 0.325

FC(F)(F)c1ccc(CC[C@@H](Br)C(F)(F)F)cc1, C11H9BrF6

27
FC(F)(F)c1ccc(CC[C@@H](Br)C(F)(F)F)cc1
F 1.6102 4.4260 -1.3441
C 0.5344 3.7102 -1.6871
F 0.3519 3.8664 -3.0026
F -0.5192 4.2779 -1.0801
C 0.6745 2.2665 -1.3083
C 1.4613 1.9074 -0.2187
C 1.5460 0.5740 0.1559
C 0.8503 -0.4134 -0.5440
C 0.9105 -1.8487 -0.0968
C 0.1233 -2.0882 1.1933
C -1.3423 -1.7075 1.0842
Br -2.2715 -2.8364 -0.1908
C -2.0457 -1.7937 2.4254
F -1.4786 -0.9226 3.2735
F -3.3360 -1.4822 2.3443
F -1.9482 -3.0045 2.9740
C 0.0683 -0.0355 -1.6345
C -0.0222 1.2973 -2.0191
H 2.0067 2.6642 0.3258
H 2.1648 0.2968 0.9998
H 0.5263 -2.4966 -0.8838
H 1.9468 -2.1369 0.0831
H 0.2004 -3.1344 1.4886
H 0.5543 -1.4853 1.9958
H -1.4663 -0.6891 0.7222
H -0.4734 -0.7916 -2.1873
H -0.6266 1.5798 -2.8687

Frequencies (harmonic, cm-1): 10, 22, 27, 36, 62, 86, 111, 163, 174, 194, 219, 282, 312, 319, 352, 357, 410, 417, 422, 459, 527, 533, 568, 584, 600, 620, 646, 677, 694, 749, 760, 814, 841, 858, 866, 910, 974, 979, 994, 1025, 1038, 1091, 1111, 1126, 1147, 1174, 1178, 1200, 1206, 1209, 1234, 1238, 1294, 1314, 1334, 1344, 1358, 1361, 1380, 1412, 1450, 1485, 1498, 1560, 1629, 1669, 3048, 3057, 3101, 3110, 3120, 3176, 3183, 3210, 3212
Zero-point energy: 490 kJ/mol
Entropy at 298.15 K (vibrations below 60 cm^-1 counted as 60): 555.7 J/(mol K)
Rotational constants (GHz): 0.593, 0.141, 0.134

FC(F)CC[C@@H](Br)[C@@H]1CO1, C6H9BrF2O

19
FC(F)CC[C@@H](Br)[C@@H]1CO1
F -3.5815 -1.4308 1.3768
C -2.8624 -0.5037 0.6922
F -2.9996 0.6760 1.3592
C -1.4172 -0.9080 0.6367
C -0.5777 0.1166 -0.1095
C 0.8782 -0.2797 -0.2461
Br 1.0687 -1.8584 -1.3904
C 1.7082 0.8086 -0.8537
C 3.0866 1.0185 -0.4332
O 2.0332 1.8628 0.0528
H -3.3219 -0.3808 -0.2888
H -1.0652 -1.0267 1.6626
H -1.3628 -1.8795 0.1455
H -0.9908 0.2955 -1.1053
H -0.5954 1.0679 0.4271
H 1.3010 -0.5703 0.7135
H 1.4013 1.1367 -1.8412
H 3.7826 1.5013 -1.1051
H 3.5147 0.3539 0.3068

Frequencies (harmonic, cm-1): 36, 51, 84, 98, 131, 160, 210, 271, 303, 375, 416, 503, 518, 586, 650, 797, 841, 878, 944, 957, 1043, 1063, 1097, 1103, 1134, 1146, 1161, 1167, 1182, 1200, 1239, 1275, 1286, 1322, 1343, 1397, 1414, 1450, 1463, 1482, 1497, 1536, 3034, 3059, 3082, 3087, 3106, 3118, 3120, 3141, 3217
Zero-point energy: 387 kJ/mol
Entropy at 298.15 K (vibrations below 60 cm^-1 counted as 60): 444.2 J/(mol K)
Rotational constants (GHz): 1.193, 0.466, 0.346

FC(F)CC[C@@H](Br)[C@H]1CO1, C6H9BrF2O

19
FC(F)CC[C@@H](Br)[C@H]1CO1
F -2.2897 -1.3077 -1.7480
C -2.3177 0.0448 -1.5933
F -3.0983 0.2984 -0.5069
C -0.9285 0.5787 -1.3793
C -0.2698 -0.0038 -0.1379
C 1.1557 0.4735 0.0387
Br 1.1990 2.3875 0.4647
C 1.9376 -0.2206 1.1208
C 1.3029 -0.8911 2.2501
O 1.8255 -1.6428 1.1458
H -2.8172 0.4661 -2.4643
H -0.3463 0.3416 -2.2716
H -0.9946 1.6643 -1.3067
H -0.8575 0.2540 0.7419
H -0.2367 -1.0923 -0.2131
H 1.7058 0.4008 -0.8984
H 2.9490 0.1475 1.2484
H 0.2249 -0.9010 2.3358
H 1.8559 -0.9979 3.1734

Frequencies (harmonic, cm-1): 29, 62, 77, 99, 130, 165, 224, 276, 335, 374, 388, 522, 558, 639, 721, 796, 826, 874, 910, 982, 990, 1003, 1073, 1100, 1105, 1152, 1167, 1174, 1185, 1196, 1256, 1287, 1302, 1335, 1386, 1406, 1420, 1431, 1446, 1482, 1500, 1539, 3052, 3060, 3088, 3102, 3104, 3121, 3127, 3150, 3221
Zero-point energy: 388 kJ/mol
Entropy at 298.15 K (vibrations below 60 cm^-1 counted as 60): 441.8 J/(mol K)
Rotational constants (GHz): 1.092, 0.534, 0.397